Reaction enthalpies from bond strengths, computed (isolated molecules, 298.15 K, bond dissociation enthalpies in kcal/mol, from a machine-learned potential, ±0.6 kcal/mol)

O=P(O)(O)OCCCCc1ccccc1 + hydrogen peroxide (OO) → O=P(O)(O)OCCO + (2-hydroxyethyl)benzene (OCCc1ccccc1); broken C-C in O=P(O)(O)OCCCCc1ccccc1 92.5, O-O in hydrogen peroxide (OO) 50.1; formed C-O in O=P(O)(O)OCCO 99.5, C-O in (2-hydroxyethyl)benzene (OCCc1ccccc1) 95.7; ΔH 142.6 - 195.2 = -52.6 kcal/mol

C[Si](C)(C)C(O)CN + ammonia (N) → hydrazine (NN) + CC(O)[Si](C)(C)C; broken N-C in C[Si](C)(C)C(O)CN 85.5, N-H in ammonia (N) 107.2; formed N-N in hydrazine (NN) 65.4, C-H in CC(O)[Si](C)(C)C 98.5; ΔH 192.7 - 163.9 = 28.8 kcal/mol